## Reaction energies, computed (gas phase, 298.15 K, machine-learned potential, ±3 kJ/mol)

reaction: type | heat of reaction (kJ/mol)
- COC(=O)c1ccnc(N)n1 + water, O → methanol, CO + Nc1nccc(C(=O)O)n1: hydrolysis of the C(=O)-O bond | 9.2